## Tautomers, calculated (gas phase, 298.15 K, from a machine-learned potential, ±0.6 kcal/mol)

tautomer A: tautomer B, ΔH (A to B) (kcal/mol), ΔG (A to B) (kcal/mol), B at equilibrium (%)
C=C(O)C1CCCC(C(C)C)N1: CC(=O)C1CCCC(C(C)C)N1, -10.4, -11.3, >99
CC(O)=C1CCCC(C(C)C)N1: CC(=O)C1CCCC(C(C)C)N1, -9.1, -8.4, >99
CC(=O)NCC(O)=NCC(C)(C)C: CC(=O)NCC(=O)NCC(C)(C)C, -13.5, -13.7, >99
CC(O)=NCC(=O)NCC(C)(C)C: CC(=O)NCC(=O)NCC(C)(C)C, -12.5, -13.3, >99
CC(O)=NC=C(O)NCC(C)(C)C: CC(=O)NCC(=O)NCC(C)(C)C, -32.9, -32.7, >99
C=C(O)NC=C(O)NCC(C)(C)C: CC(=O)NCC(=O)NCC(C)(C)C, -52.3, -52.2, >99
CC(C)c1cccc2c1NC(=S)C2: CC(C)c1cccc2cc(S)[nH]c12, 2.7, 2.1, 3
CC(C)c1cccc2c1N=C(S)C2: CC(C)c1cccc2cc(S)[nH]c12, -3.9, -4.4, >99
C=C(O)Nc1cccc2ccc(S)cc12: CC(=O)Nc1cccc2ccc(S)cc12, -22.6, -23.6, >99
CC(O)=Nc1cccc2c1CC(=S)C=C2: CC(=O)Nc1cccc2ccc(S)cc12, -22.9, -23.8, >99
CC(=O)Nc1cccc2c1CC(=S)C=C2: CC(=O)Nc1cccc2ccc(S)cc12, -14.4, -14.9, >99
C=C(O)Nc1cccc2c1CC(=S)C=C2: CC(=O)Nc1cccc2ccc(S)cc12, -37.6, -39.0, >99